Calculated geometry (gas phase, Å, at the energy minimum):

48
C21H26S
H -3.23 0.81 5.73
S -3.93 -0.81 3.07
C -2.40 1.73 1.88
C 1.00 1.96 0.79
C 0.98 -0.00 -1.21
H 3.04 2.27 0.23
H 1.01 2.72 1.56
H -4.46 2.06 1.91
H -4.92 1.06 4.04
H -3.02 4.06 3.00
H -4.52 3.55 3.79
H -0.02 -3.58 -3.13
C -2.90 1.20 4.77
C 2.08 -3.49 -3.55
H 3.46 1.37 -2.51
H -1.95 0.72 4.53
H 0.95 -4.57 -2.06
C -3.51 3.23 3.51
C 2.14 1.71 0.04
C 0.92 -3.61 -2.57
C -0.16 0.26 -0.45
H -2.69 -0.79 2.57
H -3.13 3.20 5.66
C 2.05 -2.14 -4.25
H 2.90 -2.04 -4.94
H 1.84 -2.56 -0.93
H 3.03 -3.61 -3.01
H 1.87 -0.05 -3.84
H 2.04 -4.29 -4.29
H 4.21 -0.77 -3.29
C -2.74 2.74 4.75
H -0.02 -1.02 -2.77
H -1.69 3.01 4.68
C -1.37 1.51 1.28
C 2.06 -0.96 -3.27
C 3.39 0.54 -1.79
H 0.09 -2.54 -0.88
H 1.15 -2.08 -4.86
H -1.07 -0.29 -0.64
C -0.17 1.24 0.54
C 0.93 -1.10 -2.24
C -3.91 0.89 3.67
C 0.94 -2.48 -1.56
C 2.15 0.73 -0.96
C -3.64 1.99 2.61
H 4.27 0.62 -1.15
H 3.58 -1.60 -1.88
C 3.39 -0.77 -2.56
SMILES: S[C@H]1CCC[C@H]1C#Cc1ccc2c(c1)[C@@H]1CCCC[C@@H]1CC2

48
C21H26S
H 0.29 4.40 -0.90
H -0.47 4.51 0.67
C -1.83 2.97 -2.09
H 4.24 -3.54 4.37
H 4.09 -4.75 2.31
C 3.69 -3.74 2.26
H -2.60 3.72 -0.24
C 3.48 -3.18 3.67
C -0.10 0.14 -0.21
C -3.06 3.12 -2.97
H 2.21 -4.47 0.82
H -2.86 -0.02 -4.42
C 0.94 -0.04 0.71
H -2.01 4.98 -1.32
H -3.11 4.14 -3.36
H -0.53 -0.75 -0.66
C 2.27 -3.80 1.68
H -3.81 0.44 -3.02
H 0.38 -4.09 2.75
C 1.80 -2.47 1.30
H -3.94 2.21 -4.73
C -1.73 1.55 -1.53
C 1.03 2.34 0.98
H 2.31 0.97 2.02
H -2.66 1.36 -0.97
H -1.66 -0.48 -2.31
C 1.51 1.09 1.31
H 1.11 -6.48 1.91
H 1.47 3.22 1.45
C -0.46 3.93 -0.25
H 4.36 -3.13 1.66
H 2.07 -4.28 4.96
C -2.91 0.69 -3.59
C -1.69 0.54 -2.69
H -3.96 2.96 -2.36
H 1.45 -2.76 4.36
H -0.94 3.14 -2.71
S 1.62 -6.11 3.09
H 3.54 -2.09 3.65
C -3.04 2.11 -4.12
H -2.19 2.33 -4.77
C -0.00 2.52 0.06
C -1.81 3.97 -0.95
C 1.40 -1.35 1.03
H -0.78 0.70 -3.26
C 2.06 -3.62 4.09
C -0.58 1.40 -0.55
C 1.44 -4.32 2.87
SMILES: S[C@H]1CCC[C@@H]1C#Cc1ccc2c(c1)[C@@H]1CCCC[C@H]1CC2

23
C8H14S
H -0.31 0.91 -2.07
H 2.11 -1.55 -0.88
S 2.39 0.11 1.94
H 1.94 -0.42 -2.24
C 1.46 -0.81 -1.34
H -1.79 1.68 -0.41
H 2.43 1.44 1.83
H 1.49 1.28 -0.47
C -0.39 0.27 -1.19
H -2.53 0.45 1.53
C 0.83 -0.12 1.03
H 0.70 -1.20 1.06
H -0.29 -1.49 -2.61
H -0.39 -1.91 -0.90
C 0.96 0.33 -0.42
H -0.39 0.21 2.76
C -0.37 0.51 1.72
H -1.71 -1.01 1.01
C -0.02 -1.17 -1.61
C -1.67 0.59 -0.44
H -0.28 1.60 1.69
C -1.65 0.08 1.00
H -2.53 0.20 -0.98
SMILES: S[C@H]1CCC[C@@H]2CC[C@@H]21

28
C9H17NS
C 0.29 0.32 0.53
H -0.39 0.24 1.39
H 1.23 -2.49 -1.03
H 1.26 1.83 -0.40
H -1.20 -2.15 -1.39
H -1.43 -1.86 0.33
H 0.60 -2.06 1.93
H -0.30 3.57 -0.06
H 2.11 1.43 2.14
C 0.55 -2.53 -0.17
H -2.14 0.15 -1.91
C 1.24 -1.95 1.06
H -0.74 2.18 -2.04
H 0.32 -3.59 0.00
H -2.27 2.60 -1.29
H -1.24 2.48 0.95
N 0.60 1.74 0.37
C -0.41 -0.27 -0.69
H 2.26 -0.35 0.04
H 2.17 -2.49 1.27
C -0.71 -1.75 -0.49
C -0.59 2.52 0.07
H 0.28 -0.17 -1.54
C 1.55 -0.47 0.87
C -1.35 2.02 -1.15
S 2.35 0.14 2.39
C -1.67 0.54 -1.00
H -2.38 0.40 -0.19
SMILES: S[C@H]1CCC[C@H]2CCCN[C@@H]21

30
C10H18S2
H 0.68 -0.31 3.06
H 1.72 -1.27 1.14
C -0.84 -1.07 -1.79
H -1.56 0.21 2.37
S 0.32 -1.77 -2.98
H -0.41 2.39 0.59
C -0.37 0.23 -1.13
H -1.05 -1.82 -1.02
C -1.19 1.69 0.89
H 1.29 1.08 -0.11
H 2.98 -0.58 -0.68
C 0.58 0.24 2.13
C 1.73 -1.87 -1.86
C -1.53 0.74 -0.27
H 2.26 0.18 -2.09
H -2.07 -0.11 0.16
H 2.56 -2.25 -2.45
C 0.81 -0.70 0.95
H -0.19 0.95 -1.93
C -0.78 0.94 2.16
H -2.24 1.24 -0.93
H -1.76 -0.90 -2.34
S -2.61 2.78 1.25
H 0.00 -1.43 0.89
C 0.96 0.07 -0.37
H -0.79 1.65 2.99
H 1.37 1.00 2.13
C 2.06 -0.51 -1.27
H -3.46 1.80 1.57
H 1.52 -2.60 -1.07
SMILES: S[C@H]1CCC[C@H]2CCSC[C@H]2C1

30
C10H18S2
H 1.08 1.59 -1.09
H 1.93 0.50 1.63
H 0.98 2.45 0.43
H -1.18 0.44 -1.66
H -1.09 2.58 1.31
H 2.84 -0.52 -1.10
H -1.68 2.43 -0.35
H -2.40 -1.65 -1.10
C 2.42 -0.68 -0.10
C -2.09 -0.94 -0.34
H -0.27 -1.96 -1.78
H 3.20 -1.18 0.48
S 1.77 -3.26 -0.83
H -3.52 2.04 1.28
C -1.48 1.87 0.57
C -0.87 -0.16 -0.80
H 2.69 -3.47 0.12
C 1.22 -1.62 -0.25
H -1.86 -1.51 0.57
C 2.13 0.66 0.57
H 0.72 -1.76 0.71
C 0.23 -1.11 -1.30
H -2.58 0.76 2.05
C -2.77 1.27 1.10
H 3.03 1.27 0.51
C -0.40 0.81 0.29
S -3.53 0.10 -0.05
H 0.81 -0.63 -2.09
H -0.29 0.24 1.22
C 0.95 1.45 -0.01
SMILES: S[C@H]1CCC[C@H]2CCSC[C@@H]2C1